Bond lengths and angles of CCOCc1c(C(C)=O)ccc(N)c1NO, calculated (isolated molecules, atoms numbered as in the SMILES, hydrogens last)

bond: length (Å)
- C1-C2: 1.509
- C2-O3: 1.418
- O3-C4: 1.426
- C4-C5: 1.508
- C5:C6: 1.413
- C6-C7: 1.483
- C7-C8: 1.513
- C7=O9: 1.220
- C6:C10: 1.398
- C10:C11: 1.381
- C11:C12: 1.395
- C12-N13: 1.368
- C12:C14: 1.410
- C14-N15: 1.424
- N15-O16: 1.438
- C14:C5: 1.395

angle: value (degrees)
- C1-C2-O3: 108.3
- C2-O3-C4: 111.4
- O3-C4-C5: 108.9
- C4-C5-C6: 121.7
- C4-C5-C14: 119.0
- C6-C5-C14: 119.2
- C5-C6-C7: 122.5
- C5-C6-C10: 118.6
- C7-C6-C10: 118.8
- C6-C7-C8: 118.5
- C6-C7-O9: 122.0
- C8-C7-O9: 119.5
- C6-C10-C11: 122.0
- C10-C11-C12: 119.9